One bond to hydrogen stretched or pressed, calculated positions (Å) and forces (eV/Å, ±0.009). Atoms in the order of the SMILES, hydrogens last

molecule                              bond    relaxed length (Å)  length (Å)  force on H, away from its neighbour (eV/Å)  energy above the relaxed shape (eV)
COC(=S)CN(C)C                         C7–H15  1.089               1.416       -4.426                                      0.982
COC(=O)[C@@H]1C(=O)NC(=O)[C@H]1B(O)O  C5–H18  1.090               0.959       6.360                                       0.364

COC(=S)CN(C)C

C1: at (0.923, 2.006, -1.851); force (-0.019, 0.033, 0.006)
O2: at (0.980, 1.293, -0.613); force (-0.024, -0.006, 0.031)
C3: at (-0.143, 1.192, 0.097); force (0.030, -0.011, -0.034)
S4: at (-1.584, 1.829, -0.323); force (-0.025, -0.002, 0.005)
C5: at (0.089, 0.333, 1.326); force (-0.048, 0.030, 0.060)
N6: at (-0.131, -1.088, 1.108); force (-0.235, -0.384, -0.132)
C7: at (-1.516, -1.439, 0.850); force (-0.058, -3.427, 0.269)
C8: at (0.756, -1.670, 0.119); force (0.056, -0.021, -0.036)
H9: at (0.607, 3.032, -1.675); force (0.010, -0.020, -0.007)
H10: at (1.930, 1.968, -2.249); force (0.010, -0.004, -0.005)
H11: at (0.214, 1.530, -2.525); force (0.007, -0.004, 0.000)
H12: at (1.122, 0.471, 1.649); force (-0.002, -0.015, -0.002)
H13: at (-0.584, 0.668, 2.110); force (-0.009, 0.011, 0.004)
H14: at (-2.155, -0.988, 1.607); force (-0.024, -0.257, 0.062)
H15: at (-1.644, -2.847, 0.925); force (0.365, 4.404, -0.249)
H16: at (-1.872, -1.110, -0.135); force (-0.005, -0.365, -0.004)
H17: at (1.786, -1.401, 0.345); force (-0.005, 0.021, -0.001)
H18: at (0.662, -2.755, 0.160); force (-0.023, 0.022, 0.014)
H19: at (0.533, -1.349, -0.909); force (0.003, -0.008, 0.021)

COC(=O)[C@@H]1C(=O)NC(=O)[C@H]1B(O)O

C1: at (-2.978, -1.116, -1.911); force (-0.036, 0.018, -0.014)
O2: at (-1.622, -0.678, -1.743); force (0.024, 0.000, -0.003)
C3: at (-1.234, -0.559, -0.477); force (-0.016, -0.058, 0.142)
O4: at (-1.944, -0.738, 0.480); force (-0.027, -0.005, -0.013)
C5: at (0.233, -0.198, -0.385); force (-1.616, -3.070, 4.969)
C6: at (1.061, -1.488, -0.353); force (0.002, -0.089, 0.114)
O7: at (1.026, -2.405, -1.127); force (0.008, 0.028, -0.008)
N8: at (1.894, -1.403, 0.752); force (-0.002, -0.022, -0.016)
C9: at (1.721, -0.267, 1.511); force (0.004, 0.016, 0.027)
O10: at (2.378, 0.022, 2.487); force (-0.012, -0.009, -0.020)
C11: at (0.601, 0.535, 0.902); force (0.010, -0.023, 0.058)
B12: at (0.960, 2.079, 0.805); force (0.001, 0.007, 0.009)
O13: at (0.405, 2.789, -0.210); force (-0.008, -0.023, -0.018)
O14: at (1.773, 2.672, 1.708); force (-0.005, -0.011, -0.006)
H15: at (-3.112, -2.093, -1.454); force (0.008, 0.002, 0.002)
H16: at (-3.661, -0.406, -1.452); force (0.019, -0.010, -0.008)
H17: at (-3.135, -1.167, -2.981); force (0.008, 0.003, 0.011)
H18: at (0.478, 0.283, -1.178); force (1.634, 3.216, -5.238)
H19: at (2.565, -2.119, 0.980); force (-0.001, 0.008, -0.008)
H20: at (-0.236, 0.451, 1.605); force (-0.003, 0.002, 0.012)
H21: at (0.656, 3.715, -0.182); force (0.003, 0.017, 0.004)
H22: at (2.136, 2.026, 2.329); force (0.004, 0.003, 0.005)